Calculated conformers (isolated molecules, atoms numbered as in the SMILES, hydrogens last, ±0.4 kJ/mol)

CC(C)[C@@](O)(c1cc2onnc2nn1)[C@@]12CCCCC[C@@H]1SCC2

{"conformer": "1", "shape": "C1-C2-C4-O5 63°; C2-C4-O5-H32 -129°; C2-C4-C6-C7 -122°; C2-C4-C15-C16 -38°", "delta_e_kj_per_mol": 0.0}
{"conformer": "2", "shape": "C1-C2-C4-O5 56°; C2-C4-O5-H32 -122°; C2-C4-C6-C7 -121°; C2-C4-C15-C16 -44°", "delta_e_kj_per_mol": 4.5}
{"conformer": "3", "shape": "C1-C2-C4-O5 61°; C2-C4-O5-H32 119°; C2-C4-C6-C7 58°; C2-C4-C15-C16 -166°; hydrogen bond O5-H···N14 1.88 Å", "delta_e_kj_per_mol": 6.9}
{"conformer": "4", "shape": "C1-C2-C4-O5 -69°; C2-C4-O5-H32 131°; C2-C4-C6-C7 52°; C2-C4-C15-C16 53°; hydrogen bond O5-H···N14 1.87 Å", "delta_e_kj_per_mol": 9.6}
{"conformer": "5", "shape": "C1-C2-C4-O5 -66°; C2-C4-O5-H32 120°; C2-C4-C6-C7 65°; C2-C4-C15-C16 178°; hydrogen bond O5-H···N14 1.86 Å", "delta_e_kj_per_mol": 16.8}

O=C(Cc1cccnn1)[C@@]12CCC[C@@H]3CNCC[C@@]31CCSC2

{"conformer": "1", "shape": "O1-C2-C3-C4 -85°; C2-C3-C4-C5 61°; O1-C2-C10-C11 -110°", "delta_e_kj_per_mol": 0.0}
{"conformer": "2", "shape": "O1-C2-C3-C4 16°; C2-C3-C4-C5 -71°; O1-C2-C10-C11 -97°", "delta_e_kj_per_mol": 1.8}
{"conformer": "3", "shape": "O1-C2-C3-C4 20°; C2-C3-C4-C5 51°; O1-C2-C10-C11 -109°", "delta_e_kj_per_mol": 28.0}